# Computed tautomers (gas phase, 298.15 K, ±0.6 kcal/mol)

| tautomer A | tautomer B | ΔH (A to B) (kcal/mol) | ΔG (A to B) (kcal/mol) |
| --- | --- | --- | --- |
| C#Cc1cccc(OCN=C(C)O)c1 | C#Cc1cccc(OCNC(C)=O)c1 | -11.9 | -12.6 |
| C#Cc1cccc(OCNC(=C)O)c1 | C#Cc1cccc(OCNC(C)=O)c1 | -26.0 | -26.3 |
| C#Cc1cccc(OCOC(=C)O)c1 | C#Cc1cccc(OCOC(C)=O)c1 | -26.5 | -26.9 |
| C=CCOc1cccc(C(=N)O)c1 | C=CCOc1cccc(C(N)=O)c1 | -11.7 | -12.0 |
| C=CCOc1cccc(OC(=C)O)c1 | C=CCOc1cccc(OC(C)=O)c1 | -24.3 | -24.8 |
| C=CCOC1=CC=CC(=S)C1 | C=CCOc1cccc(S)c1 | -20.9 | -20.9 |
| C=Cc1cccc(OCC(=C)O)c1 | C=Cc1cccc(OCC(C)=O)c1 | -11.3 | -11.9 |
| C=Cc1cccc(OC=C(C)O)c1 | C=Cc1cccc(OCC(C)=O)c1 | -7.6 | -7.7 |